Calculated isomers (gas phase, 298.15 K, ±0.2 kcal/mol):

**C11H13FO**

isomer	ΔH relative to the lowest isomer listed (kcal/mol)
CO[C@H]1CC[C@@H]1c1ccc(F)cc1	0.0
CO[C@H]1CC[C@H]1c1ccc(F)cc1	2.2

**C9H14O2S**

isomer	ΔH relative to the lowest isomer listed (kcal/mol)
C#C[C@H]1CCC[C@H](S(C)(=O)=O)C1	0.0
C#C[C@H]1CCC[C@@H](S(C)(=O)=O)C1	0.3

**C13H12O2S**

isomer	ΔH relative to the lowest isomer listed (kcal/mol)
O/C(=C\c1cccs1)COc1ccccc1	0.0
O/C(=C/c1cccs1)COc1ccccc1	1.3

**C8H12ClNO2**

isomer	ΔH relative to the lowest isomer listed (kcal/mol)
COC(=O)[C@]12CC[C@H](Cl)C[C@H]1N2	0.0
COC(=O)[C@]12CC[C@@H](Cl)C[C@H]1N2	0.1
COC(=O)[C@]12CC[C@@H](Cl)C[C@@H]1N2	38.9

**C9H12BrClN4O2S**

isomer	ΔH relative to the lowest isomer listed (kcal/mol)
C=C([C@H]1[C@H](CO)S[C@H](Br)N(C=O)[C@@H]1Cl)N(N)C#N	0.0
C=C([C@H]1[C@H](Cl)N(C=O)[C@H](Br)S[C@H]1CO)N(N)C#N	0.2
C=C([C@H]1[C@@H](CO)S[C@H](Br)N(C=O)[C@H]1Cl)N(N)C#N	2.5
C=C([C@H]1[C@H](Cl)N(C=O)[C@@H](Br)S[C@H]1CO)N(N)C#N	4.6

**C7H14N2O2**

isomer	ΔH relative to the lowest isomer listed (kcal/mol)
ONCO[C@H]1CN[C@H]2CC[C@H]21	0.0
ONCO[C@H]1CN[C@@H]2CC[C@@H]21	0.2
ONCO[C@H]1CN[C@@H]2CC[C@H]21	22.1